Conformers, calculated (isolated molecules, atoms numbered as in the SMILES, hydrogens last, from a machine-learned potential, ±0.4 kJ/mol)

CC(=C=O)C(N)=O

conformer: shape | ΔE (kJ/mol)
1: C1-C2-C5-N6 -176°; C2-C5-N6-H11 26° | 0.00
2: C1-C2-C5-N6 1°; C2-C5-N6-H11 -179° | 1.58

CC(=C=O)C=O

1: C1-C2-C5-O6 0° | 0.00
2: C1-C2-C5-O6 180° | 10.29